Conformers, calculated (isolated molecules, atoms numbered as in the SMILES, hydrogens last, from a machine-learned potential, ±0.1 kcal/mol)

**O=C(N[C@H]1CCCCN1)[C@@]1(/C=N/O)CN[C@@H]2CCN[C@@H]2C1**

{"conformer": "1", "shape": "O1-C2-N3-C4 -4°; C2-N3-C4-C5 176°; O1-C2-C10-C11 136°; C2-C10-C11-N12 95°; C11-N12-O13-H34 -177°; N3 on C4 axial; C2 on C10 equatorial; C11 on C10 axial; C17 on C16 equatorial; N19 on C20 axial", "delta_e_kcal_per_mol": 0.00}
{"conformer": "2", "shape": "O1-C2-N3-C4 8°; C2-N3-C4-C5 86°; O1-C2-C10-C11 160°; C2-C10-C11-N12 103°; C11-N12-O13-H34 -179°", "delta_e_kcal_per_mol": 5.30}
{"conformer": "3", "shape": "O1-C2-N3-C4 10°; C2-N3-C4-C5 -57°; O1-C2-C10-C11 154°; C2-C10-C11-N12 102°; C11-N12-O13-H34 -177°", "delta_e_kcal_per_mol": 9.91}
{"conformer": "4", "shape": "O1-C2-N3-C4 4°; C2-N3-C4-C5 80°; O1-C2-C10-C11 10°; C2-C10-C11-N12 -115°; C11-N12-O13-H34 -177°; hydrogen bond N19-H···N12 2.09 Å", "delta_e_kcal_per_mol": 11.61}
{"conformer": "5", "shape": "O1-C2-N3-C4 8°; C2-N3-C4-C5 -70°; O1-C2-C10-C11 27°; C2-C10-C11-N12 -152°; C11-N12-O13-H34 -176°; hydrogen bond N3-H···N15 2.03 Å; hydrogen bond N19-H···N12 2.23 Å", "delta_e_kcal_per_mol": 12.77}

**O=C(N[C@H]1CCCCN1)[C@@]1(/C=N\O)CN[C@H]2CCN[C@H]2C1**

{"conformer": "1", "shape": "O1-C2-N3-C4 6°; C2-N3-C4-C5 84°; O1-C2-C10-C11 -123°; C2-C10-C11-N12 -82°; C11-N12-O13-H34 179°; hydrogen bond N3-H···O13 2.00 Å", "delta_e_kcal_per_mol": 0.00}
{"conformer": "2", "shape": "O1-C2-N3-C4 -11°; C2-N3-C4-C5 74°; O1-C2-C10-C11 159°; C2-C10-C11-N12 -60°; C11-N12-O13-H34 178°; hydrogen bond N19-H···O1 2.10 Å", "delta_e_kcal_per_mol": 2.80}
{"conformer": "3", "shape": "O1-C2-N3-C4 5°; C2-N3-C4-C5 -70°; O1-C2-C10-C11 -131°; C2-C10-C11-N12 -159°; C11-N12-O13-H34 -180°; hydrogen bond N9-H···O1 2.27 Å", "delta_e_kcal_per_mol": 4.54}
{"conformer": "4", "shape": "O1-C2-N3-C4 -19°; C2-N3-C4-C5 153°; O1-C2-C10-C11 -114°; C2-C10-C11-N12 173°; C11-N12-O13-H34 -179°; hydrogen bond N15-H···O13 2.27 Å", "delta_e_kcal_per_mol": 5.35}
{"conformer": "5", "shape": "O1-C2-N3-C4 10°; C2-N3-C4-C5 82°; O1-C2-C10-C11 -141°; C2-C10-C11-N12 47°; C11-N12-O13-H34 -178°", "delta_e_kcal_per_mol": 5.74}

**C=C(C)/C(C)=C/N(C)C**

{"conformer": "1", "shape": "C1-C2-C4-C5 6°; C4-C6-N7-C8 -2°", "delta_e_kcal_per_mol": 0.00}
{"conformer": "2", "shape": "C1-C2-C4-C5 139°; C4-C6-N7-C8 -70°", "delta_e_kcal_per_mol": 0.29}
{"conformer": "3", "shape": "C1-C2-C4-C5 -132°; C4-C6-N7-C8 -74°", "delta_e_kcal_per_mol": 1.02}
{"conformer": "4", "shape": "C1-C2-C4-C5 -132°; C4-C6-N7-C8 12°", "delta_e_kcal_per_mol": 2.76}

**Brc1nc2ccc(C3CC3)cc2[nH]1**

{"conformer": "1", "shape": "C6-C7-C8-C9 -35°", "delta_e_kcal_per_mol": 0.00}
{"conformer": "2", "shape": "C6-C7-C8-C9 -128°", "delta_e_kcal_per_mol": 0.75}

**CC(C)[C@H](Cl)CCCO**

{"conformer": "1", "shape": "C1-C2-C4-Cl5 64°; C2-C4-C6-C7 -170°; C4-C6-C7-C8 175°; C6-C7-C8-O9 -61°; C7-C8-O9-H24 -69°", "delta_e_kcal_per_mol": 0.00}
{"conformer": "2", "shape": "C1-C2-C4-Cl5 68°; C2-C4-C6-C7 -177°; C4-C6-C7-C8 52°; C6-C7-C8-O9 53°; C7-C8-O9-H24 176°", "delta_e_kcal_per_mol": 0.05}
{"conformer": "3", "shape": "C1-C2-C4-Cl5 -63°; C2-C4-C6-C7 -177°; C4-C6-C7-C8 62°; C6-C7-C8-O9 -67°; C7-C8-O9-H24 -48°", "delta_e_kcal_per_mol": 0.12}
{"conformer": "4", "shape": "C1-C2-C4-Cl5 -60°; C2-C4-C6-C7 -178°; C4-C6-C7-C8 175°; C6-C7-C8-O9 -62°; C7-C8-O9-H24 -180°", "delta_e_kcal_per_mol": 0.31}
{"conformer": "5", "shape": "C1-C2-C4-Cl5 -63°; C2-C4-C6-C7 -168°; C4-C6-C7-C8 177°; C6-C7-C8-O9 -177°; C7-C8-O9-H24 -61°", "delta_e_kcal_per_mol": 0.41}

**C=CCSC[N+](=O)[O-]**

{"conformer": "1", "shape": "C1-C2-C3-S4 -111°; C2-C3-S4-C5 63°; C3-S4-C5-N6 77°; S4-C5-N6-O7 -81°", "delta_e_kcal_per_mol": 0.00}
{"conformer": "2", "shape": "C1-C2-C3-S4 -115°; C2-C3-S4-C5 60°; C3-S4-C5-N6 -81°; S4-C5-N6-O7 155°", "delta_e_kcal_per_mol": 2.01}
{"conformer": "3", "shape": "C1-C2-C3-S4 -111°; C2-C3-S4-C5 -166°; C3-S4-C5-N6 -74°; S4-C5-N6-O7 81°", "delta_e_kcal_per_mol": 2.57}
{"conformer": "4", "shape": "C1-C2-C3-S4 104°; C2-C3-S4-C5 56°; C3-S4-C5-N6 68°; S4-C5-N6-O7 96°", "delta_e_kcal_per_mol": 2.64}
{"conformer": "5", "shape": "C1-C2-C3-S4 -115°; C2-C3-S4-C5 -98°; C3-S4-C5-N6 74°; S4-C5-N6-O7 91°", "delta_e_kcal_per_mol": 3.05}